# Proton affinities, computed (isolated molecules, 298.15 K, from a machine-learned potential, ±0.02 eV)

## OCC1CC2SCCC2CN1

ion formed: atom, proton affinity (eV)
OCC1CC2SCCC2C[NH2+]1: N, 10.030
OCC1CC2[SH+]CCC2CN1: S, 9.015

## O=S(=O)(NCc1ccccc1)c1cccc(Br)c1

O=S(=[OH+])(NCc1ccccc1)c1cccc(Br)c1: O, 8.610

## CN1CCCC1S

C[NH+]1CCCC1S: N, 9.834

## COCCCCCc1ccccc1

C[OH+]CCCCCc1ccccc1: O, 8.994

## CC(C)Cc1cccc(OS(C)(=O)=O)c1

CC(C)Cc1cccc(OS(C)(=O)=[OH+])c1: O, 8.342
CC(C)Cc1cccc([OH+]S(C)(=O)=O)c1: O, 7.757

## C1CC23SCCC2CC3N1

C1CC23SCCC2CC3[NH2+]1: N, 9.833
C1CC23[SH+]CCC2CC3N1: S, 8.971

## C[Si](C)(CN)c1cnccn1

C[Si](C)(C[NH3+])c1cnccn1: N, 10.177
C[Si](C)(CN)c1cncc[nH+]1: N, 10.170
C[Si](C)(CN)c1c[nH+]ccn1: N, 9.654

## CC(=O)c1nc(-c2ccccc2)cs1

CC(=O)c1[nH+]c(-c2ccccc2)cs1: N, 9.487
CC(=[OH+])c1nc(-c2ccccc2)cs1: O, 8.989